Reaction enthalpies from bond strengths (computed, isolated molecules, 298.15 K, bond dissociation enthalpies in kcal/mol, from a machine-learned potential, ±0.4 kcal/mol)

CC(Cl)CS + F → FC(Cl)CS + C: ΔH 8.8 kcal/mol
  broken: C-C in CC(Cl)CS 88.1, F-H in F 136.3
  formed: C-F in FC(Cl)CS 110.9, C-H in C 104.7

CC(F)CS + [H][H] → C + FCCS: ΔH -7.6 kcal/mol
  broken: C-C in CC(F)CS 91.6, H-H in [H][H] 104.1
  formed: C-H in C 104.7, C-H in FCCS 98.6